Conformers, computed (isolated molecules, atoms numbered as in the SMILES, hydrogens last, ±0.1 kcal/mol)

**CP(C)[C@H](c1ccccc1)[C@H]1CO1**

conformer: shape, energy above the lowest (kcal/mol)
1: C1-P2-C4-C5 -64°; P2-C4-C5-C6 119°; P2-C4-C11-C12 -149°, 0.00
2: C1-P2-C4-C5 41°; P2-C4-C5-C6 -87°; P2-C4-C11-C12 -35°, 0.10
3: C1-P2-C4-C5 -62°; P2-C4-C5-C6 -46°; P2-C4-C11-C12 105°, 1.75
4: C1-P2-C4-C5 49°; P2-C4-C5-C6 -87°; P2-C4-C11-C12 -153°, 2.24

**CP(C)[C@H](c1ccccc1)[C@@H]1CO1**

1: C1-P2-C4-C5 -63°; P2-C4-C5-C6 118°; P2-C4-C11-C12 -94°, 0.00
2: C1-P2-C4-C5 54°; P2-C4-C5-C6 -78°; P2-C4-C11-C12 151°, 0.06
3: C1-P2-C4-C5 -168°; P2-C4-C5-C6 -59°; P2-C4-C11-C12 143°, 0.36
4: C1-P2-C4-C5 -50°; P2-C4-C5-C6 -84°; P2-C4-C11-C12 -84°, 0.89
5: C1-P2-C4-C5 169°; P2-C4-C5-C6 63°; P2-C4-C11-C12 -98°, 1.58

**CP(C)[C@H](c1ccccc1)[N+](=O)[O-]**

1: C1-P2-C4-C5 168°; P2-C4-C5-C6 -82°; P2-C4-N11-O12 -102°, 0.00
2: C1-P2-C4-C5 -175°; P2-C4-C5-C6 -55°; P2-C4-N11-O12 -119°, 0.20
3: C1-P2-C4-C5 -64°; P2-C4-C5-C6 -80°; P2-C4-N11-O12 -130°, 0.78